## Isomers, computed (isolated molecules, 298.15 K)

### C17H32N4OS (±4 kJ/mol)

isomer	enthalpy above the lowest of these (kJ/mol)
CC[C@H]1CNC[C@@H](Nc2nc(C(C)(C)C)cs2)[C@@H]1CNCCO	0
CS[C@H]1[C@H](C)[C@@H]2NC[C@@H]3CCCCC[C@]32CC[C@@]1(NN)C(N)=O	30
C1CN[C@H]2N[C@H](O[C@@]34CCSCCC[C@@H]3CNCN4)CC[C@H]2C1	46

### C13H14O (±1 kJ/mol)

isomer	enthalpy above the lowest of these (kJ/mol)
C=C(C)/C=C/C=C\Oc1ccccc1	0
C=C(C)/C=C/C=C/Oc1ccccc1	2
C=C(C)/C=C\C=C/Oc1ccccc1	18
C=C(C)/C=C\C=C\Oc1ccccc1	18

### C12H10O2 (±1 kJ/mol)

isomer	enthalpy above the lowest of these (kJ/mol)
C#Cc1cccc(/C=C/C(=O)OC)c1	0
C#Cc1cccc(/C=C\C(=O)OC)c1	21